Calculated positions (Å), displacements from the relaxed shape (Å), forces (eV/Å, ±0.009) and work on the way back, half of force times distance (eV), a distorted molecule. Atoms in the order of the SMILES, hydrogens last

C=C(/C=C/c1ccc([N+](=O)[O-])cc1)C(C)(C)C

34
positions, displacements, forces, work
C 2.089 -0.911 -1.950 -0.018 -0.003 0.004 1.127 -0.970 -0.078 0.009
C 1.638 -1.030 -0.706 0.034 0.030 0.016 -0.317 -1.431 -0.177 0.028
C 0.651 -0.074 -0.215 0.022 0.012 -0.011 -0.881 0.429 0.929 0.012
C -0.368 0.458 -0.958 -0.019 -0.002 -0.014 1.113 -0.191 1.222 0.019
C -1.356 1.436 -0.480 -0.028 -0.005 -0.009 1.138 -0.504 0.470 0.017
C -2.501 1.617 -1.253 -0.020 -0.047 -0.021 -0.703 1.487 1.110 0.040
C -3.478 2.545 -0.861 -0.025 -0.020 -0.036 2.525 -0.285 2.094 0.066
C -3.238 3.238 0.362 0.018 -0.015 0.001 -0.787 -0.600 -1.702 0.003
N -4.238 4.179 0.786 0.037 -0.030 -0.018 -1.792 2.503 1.479 0.084
O -4.073 4.805 1.874 0.007 0.009 0.015 0.231 -1.381 -1.674 0.018
O -5.247 4.402 0.082 0.010 0.040 -0.012 1.474 -0.839 0.409 0.012
C -2.109 3.072 1.128 0.011 -0.001 -0.010 0.619 -1.067 -0.598 -0.007
C -1.133 2.157 0.717 0.027 -0.013 0.003 -2.115 0.517 -1.076 0.034
C 2.010 -2.249 0.187 0.016 -0.055 -0.030 -1.078 3.088 1.695 0.119
C 2.736 -1.628 1.417 -0.021 -0.005 -0.001 1.455 -0.786 -1.013 0.013
C 2.883 -3.229 -0.481 -0.002 -0.007 -0.009 0.710 -0.619 -0.895 -0.005
C 0.730 -2.887 0.748 0.004 0.011 0.036 -0.692 1.475 -3.248 0.052
H 2.811 -1.587 -2.408 0.009 0.027 -0.024 -0.306 0.016 0.251 0.004
H 1.832 -0.084 -2.531 -0.007 -0.034 0.024 -0.410 1.261 -0.817 0.030
H 0.731 0.117 0.886 0.037 -0.050 0.037 -0.347 0.142 -1.112 0.031
H -0.457 0.148 -1.980 0.009 0.017 -0.010 -0.074 -0.177 -0.409 0.000
H -2.624 1.073 -2.148 -0.006 -0.042 0.007 -0.081 -0.528 -0.801 -0.009
H -4.332 2.744 -1.408 0.015 0.005 -0.006 -1.502 0.289 -0.927 0.008
H -2.001 3.612 2.024 0.002 -0.029 -0.022 0.076 0.608 0.831 0.018
H -0.278 2.048 1.318 -0.016 0.003 0.016 0.998 -0.286 0.372 0.005
H 2.177 -0.913 1.956 0.025 0.010 -0.037 -1.029 0.424 0.661 0.023
H 3.633 -1.065 1.121 -0.028 0.043 0.028 -0.036 -0.401 -0.139 0.010
H 3.048 -2.448 2.064 0.002 -0.015 -0.025 -0.014 0.154 0.252 0.004
H 3.132 -4.014 0.240 0.022 0.017 0.016 0.021 -0.045 -0.305 0.003
H 3.820 -2.742 -0.807 -0.011 0.041 -0.017 -0.346 -0.350 0.129 0.006
H 2.388 -3.663 -1.374 -0.006 -0.009 -0.030 0.331 0.074 0.546 0.010
H 0.205 -3.316 -0.127 0.038 0.004 -0.003 -0.174 0.190 0.510 0.004
H 0.067 -2.213 1.275 -0.001 0.000 0.030 0.027 0.269 -0.071 0.001
H 0.966 -3.659 1.355 -0.026 0.050 -0.037 0.837 -2.466 2.080 0.111

Sum of the work: 0.771 eV. Energy above the relaxed shape: 0.758 eV